Calculated bond dissociation enthalpies (isolated molecules, 298.15 K, ±2 kJ/mol):

SCCCCCCc1ccccc1

bond	radicals formed	bond dissociation enthalpy (kJ/mol)
C-S	sulfanyl radical ([SH]) + [CH2]CCCCCc1ccccc1	313
C-C	[CH2]S + [CH2]CCCCc1ccccc1	348
C-C	[CH2]CS + [CH2]CCCc1ccccc1	368
C-C	[CH2]CCS + [CH2]CCc1ccccc1	372
C-C	[CH2]CCCS + [CH2]Cc1ccccc1	375
C-C	[CH2]CCCCS + benzyl radical ([CH2]c1ccccc1)	324
C-C	[CH2]CCCCCS + phenyl radical ([c]1ccccc1)	431
S-H	[S]CCCCCCc1ccccc1 + hydrogen atom ([H])	361
C-H	S[CH]CCCCCc1ccccc1 + hydrogen atom ([H])	393
C-H	SC[CH]CCCCc1ccccc1 + hydrogen atom ([H])	409
C-H	SCC[CH]CCCc1ccccc1 + hydrogen atom ([H])	413
C-H	SCCC[CH]CCc1ccccc1 + hydrogen atom ([H])	409
C-H	SCCCC[CH]Cc1ccccc1 + hydrogen atom ([H])	414
C-H	SCCCCC[CH]c1ccccc1 + hydrogen atom ([H])	369
C-H	SCCCCCCc1[c]cccc1 + hydrogen atom ([H])	471
C-H	SCCCCCCc1c[c]ccc1 + hydrogen atom ([H])	471
C-H	SCCCCCCc1cc[c]cc1 + hydrogen atom ([H])	473

CC(F)C1CC1

bond	radicals formed	bond dissociation enthalpy (kJ/mol)
C-C	methyl radical ([CH3]) + F[CH]C1CC1	380
C-F	C[CH]C1CC1 + fluorine atom ([F])	475
C-C	C[CH]F + [CH]1CC1	420
C-H	[CH2]C(F)C1CC1 + hydrogen atom ([H])	433
C-H	C[C](F)C1CC1 + hydrogen atom ([H])	406
C-H	CC(F)[C]1CC1 + hydrogen atom ([H])	452
C-H	CC(F)C1[CH]C1 + hydrogen atom ([H])	457

CC(C)CC(O)C#N

bond	radicals formed	bond dissociation enthalpy (kJ/mol)
C-C	methyl radical ([CH3]) + C[CH]CC(O)C#N	370
C-C	isopropyl radical (C[CH]C) + [CH2]C(O)C#N	375
C-C	[CH2]C(C)C + N#C[CH]O	328
C-O	CC(C)C[CH]C#N + hydroxyl radical ([OH])	352
C-C	CC(C)C[CH]O + [C]#N	476
C-H	[CH2]C(C)CC(O)C#N + hydrogen atom ([H])	425
C-H	C[C](C)CC(O)C#N + hydrogen atom ([H])	404
C-H	CC(C)[CH]C(O)C#N + hydrogen atom ([H])	425
C-H	CC(C)C[C](O)C#N + hydrogen atom ([H])	356
O-H	CC(C)CC([O])C#N + hydrogen atom ([H])	448

C[Si](C)(C)c1ccc(Cl)c(O)c1

bond	radicals formed	bond dissociation enthalpy (kJ/mol)
C-Si	methyl radical ([CH3]) + C[Si](C)c1ccc(Cl)c(O)c1	392
C-Si	C[Si](C)C + Oc1c[c]ccc1Cl	435
C-Cl	C[Si](C)(C)c1cc[c]c(O)c1 + chlorine atom ([Cl])	414
C-O	C[Si](C)(C)c1c[c]c(Cl)cc1 + hydroxyl radical ([OH])	477
C-H	[CH2][Si](C)(C)c1ccc(Cl)c(O)c1 + hydrogen atom ([H])	424
C-H	C[Si](C)(C)c1[c]cc(Cl)c(O)c1 + hydrogen atom ([H])	468
C-H	C[Si](C)(C)c1c[c]c(Cl)c(O)c1 + hydrogen atom ([H])	475
O-H	C[Si](C)(C)c1ccc(Cl)c([O])c1 + hydrogen atom ([H])	373
C-H	C[Si](C)(C)c1[c]c(O)c(Cl)cc1 + hydrogen atom ([H])	471

O=Cc1ccoc1F

bond	radicals formed	bond dissociation enthalpy (kJ/mol)
C-C	formyl radical ([CH]=O) + Fc1[c]cco1	450
C-F	O=Cc1[c]occ1 + fluorine atom ([F])	545
C-H	O=[C]c1ccoc1F + hydrogen atom ([H])	381
C-H	O=Cc1[c]coc1F + hydrogen atom ([H])	509
C-H	O=Cc1c[c]oc1F + hydrogen atom ([H])	509

C=CC(=O)CCC(=O)C#CC

bond	radicals formed	bond dissociation enthalpy (kJ/mol)
C-C	vinyl radical ([CH]=C) + CC#CC(=O)CC[C]=O	402
C-C	C=C[C]=O + [CH2]CC(=O)C#CC	354
C-C	[CH2]C(=O)C=C + [CH2]C(=O)C#CC	334
C-C	[CH2]CC(=O)C=C + CC#C[C]=O	352
C-C	C=CC(=O)CC[C]=O + [C]#CC	489
C-C	[C]#CC(=O)CCC(=O)C=C + methyl radical ([CH3])	528
C-H	[CH]=CC(=O)CCC(=O)C#CC + hydrogen atom ([H])	464
C-H	C=[C]C(=O)CCC(=O)C#CC + hydrogen atom ([H])	452
C-H	C=CC(=O)[CH]CC(=O)C#CC + hydrogen atom ([H])	387
C-H	C=CC(=O)C[CH]C(=O)C#CC + hydrogen atom ([H])	387
C-H	[CH2]C#CC(=O)CCC(=O)C=C + hydrogen atom ([H])	378

CN(C)CNc1cccc(CO)c1

bond	radicals formed	bond dissociation enthalpy (kJ/mol)
C-N	methyl radical ([CH3]) + C[N]CNc1cccc(CO)c1	333
C-N	C[N]C + [CH2]Nc1cccc(CO)c1	307
C-N	[CH2]N(C)C + [NH]c1cccc(CO)c1	283
C-N	CN(C)C[NH] + OCc1c[c]ccc1	423
C-C	CN(C)CNc1c[c]ccc1 + [CH2]O	414
C-O	[CH2]c1cccc(NCN(C)C)c1 + hydroxyl radical ([OH])	341
C-H	[CH2]N(C)CNc1cccc(CO)c1 + hydrogen atom ([H])	387
C-H	CN(C)[CH]Nc1cccc(CO)c1 + hydrogen atom ([H])	379
N-H	CN(C)C[N]c1cccc(CO)c1 + hydrogen atom ([H])	373
C-H	CN(C)CNc1[c]ccc(CO)c1 + hydrogen atom ([H])	473
C-H	CN(C)CNc1c[c]cc(CO)c1 + hydrogen atom ([H])	470
C-H	CN(C)CNc1cc[c]c(CO)c1 + hydrogen atom ([H])	475
C-H	CN(C)CNc1cccc([CH]O)c1 + hydrogen atom ([H])	352
O-H	CN(C)CNc1cccc(C[O])c1 + hydrogen atom ([H])	438
C-H	CN(C)CNc1[c]c(CO)ccc1 + hydrogen atom ([H])	474

C=Cc1cccc(CSC)c1

bond	radicals formed	bond dissociation enthalpy (kJ/mol)
C-C	vinyl radical ([CH]=C) + CSCc1c[c]ccc1	485
C-C	C=Cc1c[c]ccc1 + [CH2]SC	401
C-S	[CH2]c1cccc(C=C)c1 + C[S]	258
C-S	C=Cc1cccc(C[S])c1 + methyl radical ([CH3])	314
C-H	[CH]=Cc1cccc(CSC)c1 + hydrogen atom ([H])	464
C-H	C=[C]c1cccc(CSC)c1 + hydrogen atom ([H])	432
C-H	C=Cc1[c]ccc(CSC)c1 + hydrogen atom ([H])	471
C-H	C=Cc1c[c]cc(CSC)c1 + hydrogen atom ([H])	471
C-H	C=Cc1cc[c]c(CSC)c1 + hydrogen atom ([H])	473
C-H	C=Cc1cccc([CH]SC)c1 + hydrogen atom ([H])	351
C-H	[CH2]SCc1cccc(C=C)c1 + hydrogen atom ([H])	394
C-H	C=Cc1[c]c(CSC)ccc1 + hydrogen atom ([H])	470